Calculated conformers of C#Cc1ccnc(N[C@@H](C)OC(F)(F)F)c1 (isolated molecules, atoms numbered as in the SMILES, hydrogens last, ±0.1 kcal/mol):

conformer: shape | ΔE (kcal/mol)
- 1: N6-C7-N8-C9 164°; C7-N8-C9-C10 173°; N8-C9-O11-C12 146°; C9-O11-C12-F13 179° | 0.00
- 2: N6-C7-N8-C9 -18°; C7-N8-C9-C10 149°; N8-C9-O11-C12 81°; C9-O11-C12-F13 173° | 0.02
- 3: N6-C7-N8-C9 12°; C7-N8-C9-C10 84°; N8-C9-O11-C12 95°; C9-O11-C12-F13 -177° | 1.82
- 4: N6-C7-N8-C9 20°; C7-N8-C9-C10 -64°; N8-C9-O11-C12 88°; C9-O11-C12-F13 -175° | 2.46